**Calculated heats of reaction (isolated molecules, 298.15 K, ±0.03 eV)**

| reaction | type | ΔH (eV) | ΔG (eV) |
| --- | --- | --- | --- |
| C#CCCC(CCO)=NO + C (methane) → C#CC (propyne) + CCC(CCO)=NO | exchange of groups with methane | 0.105 | 0.032 |
| COCNc1cccc(OC(C)=O)c1 + O (water) → CC(=O)O (acetic acid) + COCNc1cccc(O)c1 | hydrolysis of the C(=O)-O bond | -0.096 | -0.152 |
| COCC(=S)OC + ClCl (chlorine) → COC(=S)C(Cl)OC + Cl (hydrogen chloride) | chlorination of a saturated carbon | -1.342 | -1.320 |
| NN=CC=Cc1ccncc1 + [H][H] (hydrogen) → NN=CCCc1ccncc1 | hydrogenation of the C=C bond | -0.955 | -0.587 |